## Computed conformers of CO[C@@H]1CO[C@H](ON=O)C1 (gas phase, atoms numbered as in the SMILES, hydrogens last, ±0.4 kJ/mol)

conformer,shape,ΔE (kJ/mol)
1,C1-O2-C3-C4 -168°; O5-C6-O7-N8 84°; C6-O7-N8-O9 -175°,0.0
2,C1-O2-C3-C4 -168°; O5-C6-O7-N8 85°; C6-O7-N8-O9 -175°,0.1
3,C1-O2-C3-C4 -70°; O5-C6-O7-N8 84°; C6-O7-N8-O9 -174°,1.4
4,C1-O2-C3-C4 -73°; O5-C6-O7-N8 86°; C6-O7-N8-O9 -175°,1.5
5,C1-O2-C3-C4 67°; O5-C6-O7-N8 86°; C6-O7-N8-O9 -175°,8.0